Electron affinities of radicals, computed (gas phase, 298.15 K, ±0.6 kcal/mol)

{"radical": "[CH2]S(=O)(=O)CC(=S)c1ccc([N+](=O)[O-])cc1", "anion": "[CH2-]S(=O)(=O)CC(=S)c1ccc([N+](=O)[O-])cc1", "electron_affinity_kcal_per_mol": 68.5}
{"radical": "CS(=O)(=O)[CH]C(=S)c1ccc([N+](=O)[O-])cc1", "anion": "CS(=O)(=O)[CH-]C(=S)c1ccc([N+](=O)[O-])cc1", "electron_affinity_kcal_per_mol": 84.3}
{"radical": "CC(C)c1cccc(C[O])n1", "anion": "CC(C)c1cccc(C[O-])n1", "electron_affinity_kcal_per_mol": 50.0}